**Electron affinities of radicals (computed, gas phase, 298.15 K, ±0.5 kcal/mol)**

radical	anion	electron affinity (kcal/mol)
C#CC1C[C](C=O)CO1	C#CC1C[C-](C=O)CO1	45.9
C#CC1CC(C[O])CO1	C#CC1CC(C[O-])CO1	50.8
[C]#CC1CC(Cl)CO1	[C-]#CC1CC(Cl)CO1	78.1
[C]#CC1CC(C=O)CO1	[C-]#CC1CC(C=O)CO1	78.3
[C]#CC1CC(CO)CO1	[C-]#CC1CC(CO)CO1	79.1